Isomers, computed (gas phase, 298.15 K)

**C4H6O3S (±0.8 kJ/mol)**

| isomer | enthalpy above the lowest of these (kJ/mol) |
| --- | --- |
| O=C(O)/C=C/OCS | 0.0 |
| O=C(O)/C=C\OCS | 14.9 |

**C16H23N3S (±1.3 kJ/mol)**

| isomer | enthalpy above the lowest of these (kJ/mol) |
| --- | --- |
| c1ccc(/N=N/[C@@H]2CCCC[C@@H]3CCCN[C@H]3S2)cc1 | 0.0 |
| c1ccc(/N=N/[C@@H]2CCCC[C@@H]3CCCN[C@@H]3S2)cc1 | 4.4 |
| c1ccc(/N=N/[C@@H]2CCCC[C@H]3CCCN[C@H]3S2)cc1 | 5.2 |
| c1ccc(/N=N/[C@@H]2CCCC[C@H]3CCCN[C@@H]3S2)cc1 | 18.3 |

**C7H8N2 (±1.7 kJ/mol)**

| isomer | enthalpy above the lowest of these (kJ/mol) |
| --- | --- |
| c1cc2c(cn1)CCN2 | 0.0 |
| c1ccc2c(c1)NCN2 | 19.5 |
| c1cc2c(nn1)CCC2 | 78.0 |
| C=CCc1ccnnc1 | 157.5 |